# Binding of pairs of molecules (calculated, isolated molecules, best geometry found, against the relaxed molecules far apart, ±0.1 kcal/mol)

pair: binding energy (kcal/mol) | closest contact
- C#C/C=C/Br with C=O (formaldehyde): 3.3 | H···O 2.24 Å
- CSSC (dimethyl disulfide) with [H][H] (hydrogen): 0.9 | H···H 2.65 Å
- CCC(=N)CCl with FC(F)F (fluoroform): 4.4 | N···H 2.31 Å